# Conformers, calculated (isolated molecules, atoms numbered as in the SMILES, hydrogens last, ±0.4 kJ/mol)

## C/C(=N/C1CCCCC1)c1[nH]ccc1C(F)(F)F

conformer: shape, ΔE (kJ/mol)
1: C2-N3-C4-C5 112°; C1-C2-C10-N11 116°; C13-C14-C15-F16 -92°; N3 on C4 equatorial, 0.00
2: C2-N3-C4-C5 118°; C1-C2-C10-N11 -104°; C13-C14-C15-F16 69°; N3 on C4 equatorial, 1.10
3: C2-N3-C4-C5 116°; C1-C2-C10-N11 94°; C13-C14-C15-F16 91°; N3 on C4 equatorial, 1.14
4: C2-N3-C4-C5 -120°; C1-C2-C10-N11 91°; C13-C14-C15-F16 82°; N3 on C4 axial, 5.87

## C/C(=N\C1CCCCC1)c1[nH]ccc1C(F)(F)F

1: C2-N3-C4-C5 89°; C1-C2-C10-N11 -179°; C13-C14-C15-F16 -4°; N3 on C4 equatorial, 0.00
2: C2-N3-C4-C5 69°; C1-C2-C10-N11 -179°; C13-C14-C15-F16 -4°; N3 on C4 equatorial, 19.35
3: C2-N3-C4-C5 -85°; C1-C2-C10-N11 -179°; C13-C14-C15-F16 117°, 24.56
4: C2-N3-C4-C5 153°; C1-C2-C10-N11 11°; C13-C14-C15-F16 112°; N3 on C4 equatorial, 24.97

## O=C(NC1CCNCC1)[C@@H]1CNCC[C@@H]2CCO[C@@H]21

1: O1-C2-N3-C4 1°; C2-N3-C4-C5 62°; O1-C2-C10-C11 -89°; N3 on C4 equatorial; hydrogen bond N3-H···O18 1.94 Å, 0.00
2: O1-C2-N3-C4 1°; C2-N3-C4-C5 63°; O1-C2-C10-C11 -85°; N3 on C4 equatorial; hydrogen bond N3-H···O18 1.98 Å, 6.74
3: O1-C2-N3-C4 -1°; C2-N3-C4-C5 64°; O1-C2-C10-C11 107°; N3 on C4 equatorial, 7.00
4: O1-C2-N3-C4 8°; C2-N3-C4-C5 -159°; O1-C2-C10-C11 45°; N3 on C4 equatorial, 7.77
5: O1-C2-N3-C4 10°; C2-N3-C4-C5 -158°; O1-C2-C10-C11 9°; N3 on C4 equatorial, 12.78

## O=C(NC1CCNCC1)[C@@H]1CNCC[C@@H]2CCO[C@H]21

1: O1-C2-N3-C4 9°; C2-N3-C4-C5 75°; O1-C2-C10-C11 14°; N3 on C4 equatorial; hydrogen bond N3-H···O18 2.15 Å, 0.00
2: O1-C2-N3-C4 9°; C2-N3-C4-C5 80°; O1-C2-C10-C11 16°; N3 on C4 equatorial; hydrogen bond N3-H···O18 2.19 Å, 0.12
3: O1-C2-N3-C4 168°; C2-N3-C4-C5 163°; O1-C2-C10-C11 68°; N3 on C4 equatorial, 15.17
4: O1-C2-N3-C4 176°; C2-N3-C4-C5 90°; O1-C2-C10-C11 45°; N3 on C4 equatorial, 15.36

## O=C(NC1CCNCC1)[C@@H]1CNCC[C@H]2CCO[C@H]21

1: O1-C2-N3-C4 -10°; C2-N3-C4-C5 -76°; O1-C2-C10-C11 129°; N3 on C4 axial, 0.00
2: O1-C2-N3-C4 10°; C2-N3-C4-C5 75°; O1-C2-C10-C11 15°; N3 on C4 equatorial; hydrogen bond N3-H···O18 2.05 Å, 3.09
3: O1-C2-N3-C4 3°; C2-N3-C4-C5 156°; O1-C2-C10-C11 -4°; N3 on C4 equatorial; hydrogen bond N3-H···O18 1.92 Å, 4.12
4: O1-C2-N3-C4 -1°; C2-N3-C4-C5 116°; O1-C2-C10-C11 -27°; N3 on C4 equatorial; hydrogen bond N3-H···O18 1.84 Å, 6.38
5: O1-C2-N3-C4 8°; C2-N3-C4-C5 -164°; O1-C2-C10-C11 10°; N3 on C4 equatorial; hydrogen bond N3-H···O18 2.02 Å, 8.32

## NS(=O)(=O)[C@@H]1CC[C@@H]2CNCC[C@H](NO)[C@@H]21

1: H17-N1-S2-O3 3°; N1-S2-C5-C6 -63°; C12-C13-N14-O15 171°; C13-N14-O15-H34 118°; hydrogen bond O15-H···O4 2.02 Å, 0.00
2: H17-N1-S2-O3 -5°; N1-S2-C5-C6 -172°; C12-C13-N14-O15 -175°; C13-N14-O15-H34 -124°, 5.12
3: H17-N1-S2-O3 129°; N1-S2-C5-C6 177°; C12-C13-N14-O15 63°; C13-N14-O15-H34 -129°; hydrogen bond N14-H···O4 2.14 Å, 8.67
4: H17-N1-S2-O3 -119°; N1-S2-C5-C6 62°; C12-C13-N14-O15 -174°; C13-N14-O15-H34 -126°; hydrogen bond N14-H···O4 2.10 Å, 10.02
5: H17-N1-S2-O3 -3°; N1-S2-C5-C6 -65°; C12-C13-N14-O15 83°; C13-N14-O15-H34 99°; hydrogen bond N14-H···N10 2.24 Å; hydrogen bond O15-H···O3 2.08 Å, 10.72